**Calculated heats of reaction (isolated molecules, 298.15 K, from a machine-learned potential, ±0.03 eV)**

reaction                                                                        type                                heat of reaction (eV)
N#CCNC(=O)CO + water, O = NC(=O)CNC(=O)CO                                       addition of water to the C≡N bond   -0.994
N#CCNC(=O)CO + chlorine, ClCl = N#CC(Cl)NC(=O)CO + hydrogen chloride, Cl        chlorination of a saturated carbon  -1.090
N#CCNC(=O)CO = N#CCNC(=O)C=O + hydrogen, [H][H]                                 loss of hydrogen from the alcohol   0.936
N#CCNC(=O)CO + methane, C = hydrogen cyanide, C#N + CCNC(=O)CO                  exchange of groups with methane     0.184
N#CCNC(=O)CO + chlorine, ClCl = N#CCNC(=O)C(O)Cl + hydrogen chloride, Cl        chlorination of a saturated carbon  -1.348
N#CCNC(=O)CO + water, O = N#CCN + O=C(O)CO                                      hydrolysis of the C(=O)-N bond      0.160
N#CCNC(=O)CO + methane, C = CC(=O)NCC#N + methanol, CO                          exchange of groups with methane     0.248
NC(=O)CNC(=O)CF + chlorine, ClCl = NC(=O)C(Cl)NC(=O)CF + hydrogen chloride, Cl  chlorination of a saturated carbon  -1.198
NC(=O)CNC(=O)CF + methane, C = CCNC(=O)CF + formamide, NC=O                     exchange of groups with methane     0.389
NC(=O)CNC(=O)CF + water, O = NCC(N)=O + O=C(O)CF                                hydrolysis of the C(=O)-N bond      0.422
NC(=O)CNC(=O)CF + methane, C = acetamide, CC(N)=O + CNC(=O)CF                   exchange of groups with methane     0.219
NC(=O)CNC(=O)CF + chlorine, ClCl = NC(=O)CNC(=O)C(F)Cl + hydrogen chloride, Cl  chlorination of a saturated carbon  -1.149
NC(=O)CNC(=O)CF + water, O = ammonia, N + O=C(O)CNC(=O)CF                       hydrolysis of the C(=O)-N bond      0.108
NC(=O)CNC(=O)CO + methane, C = acetamide, CC(N)=O + CNC(=O)CO                   exchange of groups with methane     0.220
NC(=O)CNC(=O)CO + water, O = NCC(N)=O + O=C(O)CO                                hydrolysis of the C(=O)-N bond      0.276
NC(=O)CNC(=O)CO + water, O = ammonia, N + O=C(O)CNC(=O)CO                       hydrolysis of the C(=O)-N bond      0.084
NC(=O)CNC(=O)CO = NC(=O)CNC(=O)C=O + hydrogen, [H][H]                           loss of hydrogen from the alcohol   0.926
NC(=O)CNC(=O)CO + chlorine, ClCl = NC(=O)CNC(=O)C(O)Cl + hydrogen chloride, Cl  chlorination of a saturated carbon  -1.388
NC(=O)CNC(=O)CO + methane, C = ethanol, CCO + NC(=O)CNC=O                       exchange of groups with methane     0.399
NC(=O)CNC(=O)CO + chlorine, ClCl = NC(=O)C(Cl)NC(=O)CO + hydrogen chloride, Cl  chlorination of a saturated carbon  -1.236
NCC(=O)NCO + chlorine, ClCl = NC(Cl)C(=O)NCO + hydrogen chloride, Cl            chlorination of a saturated carbon  -1.338
NCC(=O)NCO + water, O = glycine, NCC(=O)O + NCO                                 hydrolysis of the C(=O)-N bond      0.315
NCC(=O)NCO + chlorine, ClCl = NCC(=O)NC(O)Cl + hydrogen chloride, Cl            chlorination of a saturated carbon  -1.397
NCC(=O)NCO = NCC(=O)NC=O + hydrogen, [H][H]                                     loss of hydrogen from the alcohol   0.450
NCC(=O)NCO + methane, C = ethylamine, CCN + O=CNCO                              exchange of groups with methane     0.472
NCC(=O)NCO + methane, C = CC(=O)NCO + methylamine, CN                           exchange of groups with methane     0.264